Enthalpies of isomers (calculated, isolated molecules, 298.15 K)

C12H20O (±0.01 eV)

isomer	enthalpy above the lowest of these (eV)
C1CC[C@H]2[C@H](C1)C[C@H]1OCCC[C@H]21	0.000
C1CC[C@H]2[C@@H](C1)C[C@H]1OCCC[C@H]21	0.004
C1CC[C@H]2[C@H](C1)C[C@H]1OCCC[C@@H]21	0.031
C1CC[C@H]2[C@H](C1)C[C@@H]1OCCC[C@@H]21	0.212

C4H9FO2 (±0.014 eV)

isomer	enthalpy above the lowest of these (eV)
C[C@H](O)[C@@H](O)CF	0.000
COC(CF)OC	0.897

C10H20O (±0.009 eV)

isomer	enthalpy above the lowest of these (eV)
CC(C)C/C(O)=C/C(C)(C)C	0.000
CC(C)C/C(O)=C\C(C)(C)C	0.081

C11H9NO2 (±0.03 eV)

isomer	enthalpy above the lowest of these (eV)
C=Cc1cc2cccc(C(=O)O)c2[nH]1	0.000
N#C[C@H]1C[C@H](c2ccccc2)C(=O)O1	0.831
O=C(Nc1ccco1)c1ccccc1	0.928
N#Cc1ccc(C(=O)CCC=O)cc1	1.115
C=COC(=O)Cc1ccc(C#N)cc1	1.258
N#C/C(O)=C/C(=O)Cc1ccccc1	1.267
N#Cc1ccc(/C=C/C(=O)CO)cc1	1.474
C#C[C@H](C=O)NC(=O)c1ccccc1	2.443